Bonds broken and formed, calculated (gas phase, 298.15 K, bond dissociation enthalpies in kJ/mol, machine-learned potential, ±2 kJ/mol):

C=CCCNC(=O)CN + chlorine (ClCl) → C=CCCNC(=O)CCl + NCl
Broken: C-N in C=CCCNC(=O)CN 352.4, Cl-Cl in chlorine (ClCl) 242.0
Formed: C-Cl in C=CCCNC(=O)CCl 336.0, N-Cl in NCl 256.4
ΔH = 594.4 - 592.4 = 2.0 kJ/mol

O=C(O)c1ccc[nH]1 + chloromethane (CCl) → Cc1ccc[nH]1 + O=C(O)Cl
Broken: C-C in O=C(O)c1ccc[nH]1 487.7, C-Cl in chloromethane (CCl) 349.7
Formed: C-C in Cc1ccc[nH]1 463.9, C-Cl in O=C(O)Cl 352.0
ΔH = 837.4 - 815.9 = 21.5 kJ/mol